Electron affinities of radicals, calculated (gas phase, 298.15 K, ±2 kJ/mol)

radical	anion	electron affinity (kJ/mol)
[C]#CC1CN(Br)CCO1	[C-]#CC1CN(Br)CCO1	323.6
[C]#CC1CN(C#C)CCO1	[C-]#CC1CN(C#C)CCO1	319.8
[C]#CN1CCOC(C#C)C1	[C-]#CN1CCOC(C#C)C1	220.2
[C]#CC1CN(C#N)CCO1	[C-]#CC1CN(C#N)CCO1	340.4
[C]#CC1CN(C(=O)O)CCO1	[C-]#CC1CN(C(=O)O)CCO1	326.1
C#CC1CN(C([O])=O)CCO1	C#CC1CN(C(=O)[O-])CCO1	348.7
[C]#CC1CN(C(C)=O)CCO1	[C-]#CC1CN(C(C)=O)CCO1	337.4
C#CC1CN(C([CH2])=O)CCO1	C#CC1CN(C([CH2-])=O)CCO1	182.8
[C]#CC1CN(C(C)C)CCO1	[C-]#CC1CN(C(C)C)CCO1	300.4